Calculated electron affinities of radicals (isolated molecules, 298.15 K, ±0.5 kcal/mol)

radical,anion,electron affinity (kcal/mol)
CCNC(=O)[C](N)Cl,CCNC(=O)[C-](N)Cl,27.6
CS[C](C)C(=O)O,CS[C-](C)C(=O)O,41.4
CC(=O)[C](O)CC#N,CC(=O)[C-](O)CC#N,43.4
CN(C)c1cc([NH])on1,CN(C)c1cc([NH-])on1,46.2
CC(=O)C(O)[CH]C#N,CC(=O)C(O)[CH-]C#N,48.6
[CH2]S(=O)(=O)C=C=CSC,[CH2-]S(=O)(=O)C=C=CSC,58.2
[CH2]C(=O)C(O)CC#N,[CH2-]C(=O)C(O)CC#N,63.2
[O]B(O)N1CCCCC1,[O-]B(O)N1CCCCC1,67.8
CC(=O)C([O])CC#N,CC(=O)C([O-])CC#N,68.4
CC[N]C(=O)C(N)Cl,CC[N-]C(=O)C(N)Cl,72.1
CSC(C)C([O])=O,CSC(C)C(=O)[O-],79.3